Conformers, computed (gas phase, atoms numbered as in the SMILES, hydrogens last, from a machine-learned potential, ±0.4 kJ/mol)

CC(=O)N[C@H](CCF)C(=O)O:

conformer: shape | relative energy (kJ/mol)
- 1: C1-C2-N4-C5 174°; C2-N4-C5-C6 -158°; N4-C5-C6-C7 167°; C5-C6-C7-F8 -63°; N4-C5-C9-O10 116°; hydrogen bond O11-H···O3 1.75 Å | 0.0
- 2: C1-C2-N4-C5 -171°; C2-N4-C5-C6 -97°; N4-C5-C6-C7 64°; C5-C6-C7-F8 -180°; N4-C5-C9-O10 11° | 2.2
- 3: C1-C2-N4-C5 -174°; C2-N4-C5-C6 -72°; N4-C5-C6-C7 136°; C5-C6-C7-F8 61°; N4-C5-C9-O10 0° | 3.9
- 4: C1-C2-N4-C5 -175°; C2-N4-C5-C6 -154°; N4-C5-C6-C7 -69°; C5-C6-C7-F8 62°; N4-C5-C9-O10 180° | 6.4
- 5: C1-C2-N4-C5 -176°; C2-N4-C5-C6 -80°; N4-C5-C6-C7 166°; C5-C6-C7-F8 -173°; N4-C5-C9-O10 15° | 8.7

CC(=O)N[C@H](CCN)C(=O)O:

- 1: C1-C2-N4-C5 -174°; C2-N4-C5-C6 -81°; N4-C5-C6-C7 -176°; C5-C6-C7-N8 -40°; C6-C7-N8-H21 -174°; hydrogen bond O11-H···N8 1.80 Å | 0.0
- 2: C1-C2-N4-C5 -177°; C2-N4-C5-C6 -102°; N4-C5-C6-C7 82°; C5-C6-C7-N8 -68°; C6-C7-N8-H21 81°; hydrogen bond N8-H···O3 2.08 Å | 16.0
- 3: C1-C2-N4-C5 -174°; C2-N4-C5-C6 -79°; N4-C5-C6-C7 -64°; C5-C6-C7-N8 178°; C6-C7-N8-H21 -59° | 16.7
- 4: C1-C2-N4-C5 -177°; C2-N4-C5-C6 -102°; N4-C5-C6-C7 61°; C5-C6-C7-N8 61°; C6-C7-N8-H21 -69°; hydrogen bond N8-H···O3 2.21 Å | 17.1
- 5: C1-C2-N4-C5 -177°; C2-N4-C5-C6 -79°; N4-C5-C6-C7 162°; C5-C6-C7-N8 -176°; C6-C7-N8-H21 66° | 20.2

CC(=O)N[C@H](Cc1ccc(N)cc1)C(=O)O:

- 1: C1-C2-N4-C5 168°; C2-N4-C5-C6 -158°; N4-C5-C6-C7 53°; C5-C6-C7-C8 -110°; C9-C10-N11-H26 -156°; hydrogen bond O16-H···O3 1.71 Å | 0.0
- 2: C1-C2-N4-C5 -166°; C2-N4-C5-C6 53°; N4-C5-C6-C7 52°; C5-C6-C7-C8 75°; C9-C10-N11-H26 156°; hydrogen bond O16-H···O3 1.69 Å | 2.8
- 3: C1-C2-N4-C5 -165°; C2-N4-C5-C6 -163°; N4-C5-C6-C7 -57°; C5-C6-C7-C8 -84°; C9-C10-N11-H26 -26° | 5.2
- 4: C1-C2-N4-C5 177°; C2-N4-C5-C6 -76°; N4-C5-C6-C7 -60°; C5-C6-C7-C8 -88°; C9-C10-N11-H26 -156° | 6.7
- 5: C1-C2-N4-C5 179°; C2-N4-C5-C6 -80°; N4-C5-C6-C7 174°; C5-C6-C7-C8 101°; C9-C10-N11-H26 -156° | 6.7